Computed geometry (gas phase, Å, at the energy minimum):

25
C6H14O4S
O 2.0932 2.5118 1.3958
H -2.3062 -1.4408 0.7358
C 0.3416 -2.1434 1.0261
H 1.2573 -2.6196 0.6734
H -0.3374 -2.9254 1.3662
O 2.7741 1.6088 -0.8119
H 0.1915 0.3252 -1.3863
C 0.6484 -0.2687 -0.5929
H 1.5757 -0.7067 -0.9594
H -2.0652 -0.0780 -0.3591
H -1.3916 -0.0336 1.2779
H -1.3203 -3.0216 -0.9687
O 0.9776 0.6152 0.5125
C -1.5944 -0.6769 0.4228
H 0.0656 3.9775 0.9545
C -0.6312 -2.2350 -1.2753
H 0.5914 -1.5125 1.8775
C -0.3125 -1.3301 -0.0870
C -0.3475 3.3099 0.2049
S 1.7878 1.9072 0.1549
H 0.2702 -2.7098 -1.6643
H -1.0998 -1.6739 -2.0849
O 0.7158 2.7685 -0.6051
H -0.9832 3.8492 -0.4870
H -0.9011 2.5026 0.6798

Structure: COS(=O)(=O)OCC(C)(C)C

20
C5H10O4S
H 2.3334 -1.3439 1.8539
H 1.8536 0.0991 2.8522
C 1.7473 0.4291 0.6540
C 0.5173 -0.2904 1.1258
H -0.6684 -2.0743 0.9272
C 0.0587 -1.4906 0.3680
S -1.9467 -0.4810 -0.9311
C -0.9006 1.7337 -1.6548
O -2.4088 -0.5950 -2.2623
H -0.2640 0.3104 1.5668
H 0.0452 1.2386 -1.8617
O -0.5349 -1.1608 -0.9232
H 2.2409 0.0435 -0.2262
H 1.7739 1.5025 0.7600
C 1.8005 -0.4057 1.9009
O -1.6107 1.0206 -0.6231
H -1.5098 1.7844 -2.5518
H -0.7281 2.7226 -1.2469
H 0.9020 -2.1191 0.0922
O -2.7009 -0.9238 0.1802

Structure: COS(=O)(=O)OCC1CC1

17
C4H7NO4S
S -0.1319 1.5203 -1.0262
O -0.7762 0.1077 -0.7324
C 0.0211 -1.0348 -1.0965
H -1.5548 -2.3422 -0.4422
H 1.4492 1.7940 2.0178
H -0.1076 -1.2275 -2.1583
H 1.0704 -0.8345 -0.8874
O 0.9853 1.5970 0.0629
H 0.0302 -3.1075 -0.5601
H -0.0987 0.9638 1.7311
C -0.2704 -1.9575 1.1592
N -0.0766 -1.7271 2.2749
H 0.0171 2.7366 1.5068
C 0.5401 1.7893 1.4296
C -0.4902 -2.1966 -0.2670
O 0.5486 1.4672 -2.2634
O -1.1554 2.4519 -0.7489

Structure: COS(=O)(=O)OCCC#N

18
C3H9NO4S
O 2.2500 -0.2054 -0.0156
S 1.0276 -0.8142 0.7571
H -3.8128 -0.3257 -0.0268
H 2.0585 1.7737 0.6030
H 3.6071 1.2826 -0.1337
O 0.7440 -2.0312 0.0955
H -2.5938 0.0847 0.9607
H -0.8363 1.2991 -1.0885
H 3.2121 0.7840 1.5368
C 2.8164 0.9957 0.5487
O -0.1004 0.2344 0.4682
H -2.3586 -0.4840 -1.8985
C -0.6684 0.2470 -0.8762
H -1.7632 -1.5587 -0.6305
N -2.9202 0.1464 0.0048
H 0.0513 -0.1735 -1.5750
C -1.9678 -0.5142 -0.8804
O 1.2545 -0.7407 2.1505

Structure: COS(=O)(=O)OCCN

17
C3H8O5S
O 1.5663 -1.2119 0.1575
C 2.1258 -0.3289 1.1526
O 2.1775 0.3571 -1.6152
H -3.1577 0.2336 0.3225
C -2.2334 0.7104 0.0016
C -1.2541 -0.3606 -0.3996
O -0.0527 0.3376 -0.8127
O -1.7619 1.4690 1.0962
S 1.1773 -0.5559 -1.2121
H -2.4549 1.3483 -0.8568
H 2.9938 0.1796 0.7454
H 1.3734 0.3891 1.4714
H -1.6183 -0.9584 -1.2327
H -1.0111 -1.0023 0.4463
O 0.7449 -1.6255 -2.0265
H 2.4052 -0.9737 1.9767
H -1.0202 1.9925 0.7854

Structure: COS(=O)(=O)OCCO

24
C8H10O5S
C 1.1134 0.3761 -0.1643
C -1.8161 -1.8619 -0.0891
C 0.3334 1.4700 -0.5222
C 1.3361 1.4341 -2.7251
C 0.4594 1.9950 -1.8082
C 1.9934 -0.1992 -1.0769
S -1.8034 -1.0203 2.3258
H -0.3813 1.8994 0.1629
H 0.5588 1.4564 2.1208
O 1.0756 -0.2322 1.0697
C 2.1010 0.3306 -2.3531
H 2.7861 -0.1178 -3.0583
H -1.4130 -0.9339 -0.4876
H -2.9015 -1.8463 -0.0964
H 2.5793 -1.0519 -0.7663
H -1.4345 -2.7089 -0.6459
O -1.0595 0.3019 1.8682
O -1.2593 -1.4656 3.5513
O -1.3424 -2.0619 1.2610
H 1.4206 1.8455 -3.7200
O -3.1749 -0.7246 2.1609
H 0.6162 -0.1158 3.0036
C 0.3608 0.3876 2.0776
H -0.1483 2.8438 -2.0882

Structure: COS(=O)(=O)OCOc1ccccc1